Vibrations, calculated (gas phase, harmonic):

C=CO[C@@H](/C=C/P(C)C)[S@](C)=O, C8H15O2PS

Frequencies (harmonic, cm-1): 28, 45, 64, 76, 107, 125, 138, 178, 196, 210, 221, 236, 248, 269, 282, 296, 327, 349, 367, 462, 527, 582, 681, 683, 709, 730, 738, 781, 828, 841, 854, 886, 925, 944, 958, 966, 980, 985, 986, 1045, 1115, 1127, 1226, 1229, 1258, 1312, 1319, 1322, 1330, 1354, 1356, 1443, 1457, 1465, 1466, 1471, 1475, 1481, 1650, 1680, 3027, 3033, 3038, 3048, 3117, 3125, 3127, 3129, 3135, 3157, 3162, 3165, 3181, 3217, 3277
Zero-point energy: 136.3 kcal/mol
Entropy at 298.15 K (vibrations below 60 cm^-1 counted as 60): 527.8 J/(mol K)
Rotational constants (GHz): 0.861, 0.469, 0.358

C=CO[C@@H](/C=C/P(C)C)[N+](=O)[O-], C7H12NO3P

Frequencies (harmonic, cm-1): 28, 54, 58, 84, 110, 116, 160, 186, 200, 224, 231, 262, 300, 315, 351, 369, 418, 537, 619, 679, 698, 720, 731, 737, 787, 830, 834, 868, 889, 909, 925, 968, 974, 988, 990, 1089, 1154, 1233, 1253, 1305, 1313, 1320, 1331, 1361, 1374, 1393, 1453, 1468, 1469, 1478, 1483, 1630, 1669, 1684, 3030, 3033, 3103, 3121, 3123, 3126, 3130, 3130, 3178, 3184, 3230, 3272
Zero-point energy: 117.6 kcal/mol
Entropy at 298.15 K (vibrations below 60 cm^-1 counted as 60): 500.9 J/(mol K)
Rotational constants (GHz): 1.527, 0.372, 0.350

C=CO[C@@H](/C=C/P(C)C)c1ccc(OC)cc1, C14H19O2P

Frequencies (harmonic, cm-1): 18, 25, 36, 59, 79, 86, 91, 134, 154, 176, 197, 202, 220, 228, 248, 260, 269, 295, 318, 326, 338, 420, 434, 482, 543, 551, 601, 643, 649, 691, 707, 722, 739, 750, 802, 812, 827, 832, 838, 842, 878, 896, 931, 953, 968, 975, 983, 988, 994, 1005, 1030, 1082, 1101, 1128, 1183, 1191, 1212, 1213, 1228, 1248, 1286, 1301, 1313, 1321, 1330, 1334, 1344, 1361, 1378, 1447, 1453, 1467, 1467, 1476, 1480, 1482, 1507, 1518, 1554, 1632, 1663, 1670, 1685, 2997, 3022, 3023, 3025, 3090, 3111, 3111, 3128, 3128, 3132, 3150, 3158, 3164, 3179, 3190, 3203, 3207, 3221, 3274
Zero-point energy: 187.0 kcal/mol
Entropy at 298.15 K (vibrations below 60 cm^-1 counted as 60): 590.6 J/(mol K)
Rotational constants (GHz): 0.617, 0.197, 0.167

C=CO[C@@H](/C=C\P(C)C)c1ccc(OC)cc1, C14H19O2P

Frequencies (harmonic, cm-1): 13, 28, 42, 59, 73, 93, 101, 128, 157, 177, 198, 215, 217, 229, 238, 247, 269, 284, 320, 385, 417, 434, 445, 478, 528, 550, 600, 624, 646, 684, 706, 715, 726, 729, 747, 804, 825, 832, 836, 846, 885, 898, 924, 950, 970, 980, 983, 990, 994, 1025, 1034, 1053, 1083, 1127, 1183, 1194, 1206, 1214, 1233, 1248, 1282, 1304, 1314, 1327, 1330, 1338, 1355, 1380, 1388, 1444, 1461, 1466, 1468, 1476, 1480, 1482, 1506, 1518, 1555, 1631, 1654, 1665, 1677, 3020, 3024, 3026, 3055, 3088, 3108, 3112, 3114, 3126, 3128, 3146, 3157, 3167, 3175, 3190, 3204, 3207, 3218, 3270
Zero-point energy: 187.1 kcal/mol
Entropy at 298.15 K (vibrations below 60 cm^-1 counted as 60): 587.5 J/(mol K)
Rotational constants (GHz): 0.584, 0.247, 0.188

C=CO[C@@H](/C=C\S(C)(=O)=O)C(=O)OC, C8H12O5S

Frequencies (harmonic, cm-1): 34, 76, 85, 100, 112, 132, 160, 169, 179, 204, 211, 243, 249, 313, 340, 353, 366, 410, 474, 489, 523, 594, 612, 663, 711, 720, 748, 810, 826, 858, 912, 948, 981, 988, 994, 1000, 1011, 1071, 1095, 1173, 1185, 1216, 1230, 1235, 1266, 1337, 1351, 1360, 1364, 1370, 1396, 1456, 1458, 1472, 1480, 1498, 1506, 1676, 1681, 1792, 3059, 3068, 3122, 3153, 3162, 3174, 3177, 3185, 3188, 3196, 3214, 3272
Zero-point energy: 126.1 kcal/mol
Entropy at 298.15 K (vibrations below 60 cm^-1 counted as 60): 512.9 J/(mol K)
Rotational constants (GHz): 1.030, 0.434, 0.364

C=CO[C@@H](/C=C/S(C)(=O)=O)[C@H]1CO1, C8H12O4S

Frequencies (harmonic, cm-1): 29, 49, 66, 93, 104, 132, 162, 202, 219, 230, 244, 291, 316, 336, 385, 433, 508, 514, 556, 624, 657, 709, 771, 796, 834, 840, 858, 890, 928, 973, 977, 986, 990, 999, 1026, 1045, 1103, 1145, 1169, 1175, 1182, 1224, 1244, 1284, 1312, 1325, 1353, 1361, 1378, 1386, 1438, 1454, 1461, 1462, 1531, 1680, 1696, 3014, 3061, 3130, 3136, 3166, 3167, 3177, 3179, 3205, 3212, 3235, 3273
Zero-point energy: 123.1 kcal/mol
Entropy at 298.15 K (vibrations below 60 cm^-1 counted as 60): 495.8 J/(mol K)
Rotational constants (GHz): 1.131, 0.396, 0.331